Acidities (calculated, gas phase, 298.15 K, machine-learned potential, ±2 kJ/mol)

NCCC(=O)C=CCC(F)(F)F:

ion formed: atom; deprotonation enthalpy (kJ/mol)
- NC[CH-]C(=O)C=CCC(F)(F)F: C; 1473.2
- [NH-]CCC(=O)C=CCC(F)(F)F: N; 1599.2

NCCC(=O)C=CCC(N)=O:

- NCCC(=O)C=C[CH-]C(N)=O: C; 1428.6
- NC[CH-]C(=O)C=CCC(N)=O: C; 1444.1
- [NH-]C(=O)CC=CC(=O)CCN: N; 1473.2